## Bonds broken and formed (calculated, isolated molecules, 298.15 K, bond dissociation enthalpies in kcal/mol, from a machine-learned potential, ±0.4 kcal/mol)

N#CC=CCCCl + hydrogen bromide (Br) -> N#CC=CC(Br)CCl + hydrogen ([H][H]): ΔH 14.0 kcal/mol
  broken: C-H in N#CC=CCCCl 84.9, Br-H in hydrogen bromide (Br) 87.2
  formed: C-Br in N#CC=CC(Br)CCl 54.0, H-H in hydrogen ([H][H]) 104.1

N#CC=CCN + hydrogen bromide (Br) -> N#CC=CCBr + ammonia (N): ΔH -3.5 kcal/mol
  broken: C-N in N#CC=CCN 69.0, Br-H in hydrogen bromide (Br) 87.2
  formed: C-Br in N#CC=CCBr 52.5, N-H in ammonia (N) 107.2